# Computed deprotonation enthalpies (isolated molecules, 298.15 K, ±0.5 kcal/mol)

## CC(=O)ONCS

ion formed	atom	deprotonation enthalpy (kcal/mol)
CC(=O)ONC[S-]	S	342.8
[CH2-]C(=O)ONCS	C	362.2

## CC(=O)ONCS(C)(=O)=O

ion formed	atom	deprotonation enthalpy (kcal/mol)
CC(=O)O[N-]CS(C)(=O)=O	N	348.7
[CH2-]C(=O)ONCS(C)(=O)=O	C	353.9
[CH2-]S(=O)(=O)CNOC(C)=O	C	358.8

## CC(=O)ONCS(C)=O

ion formed	atom	deprotonation enthalpy (kcal/mol)
CC(=O)O[N-]CS(C)=O	N	354.3
[CH2-]C(=O)ONCS(C)=O	C	355.9
[CH2-]S(=O)CNOC(C)=O	C	364.5